Conformers, computed (gas phase, atoms numbered as in the SMILES, hydrogens last, ±0.1 kcal/mol)

CC(=O)NCC(=O)OC(=O)CC1CC1

| conformer | shape | energy above the lowest (kcal/mol) |
| --- | --- | --- |
| 1 | C1-C2-N4-C5 -180°; C2-N4-C5-C6 -70°; N4-C5-C6-O7 159°; C5-C6-O8-C9 -51°; C6-O8-C9-O10 -8° | 0.00 |
| 2 | C1-C2-N4-C5 -171°; C2-N4-C5-C6 69°; N4-C5-C6-O7 28°; C5-C6-O8-C9 -31°; C6-O8-C9-O10 -24° | 0.27 |
| 3 | C1-C2-N4-C5 -177°; C2-N4-C5-C6 67°; N4-C5-C6-O7 -158°; C5-C6-O8-C9 51°; C6-O8-C9-O10 9° | 0.53 |
| 4 | C1-C2-N4-C5 -172°; C2-N4-C5-C6 69°; N4-C5-C6-O7 24°; C5-C6-O8-C9 -31°; C6-O8-C9-O10 -14° | 0.73 |
| 5 | C1-C2-N4-C5 -179°; C2-N4-C5-C6 -180°; N4-C5-C6-O7 0°; C5-C6-O8-C9 -178°; C6-O8-C9-O10 -1° | 1.40 |

CC(=O)NCC(=O)OC(=O)CC1CCC1

| conformer | shape | energy above the lowest (kcal/mol) |
| --- | --- | --- |
| 1 | C1-C2-N4-C5 -179°; C2-N4-C5-C6 69°; N4-C5-C6-O7 -159°; C5-C6-O8-C9 51°; C6-O8-C9-O10 11° | 0.00 |
| 2 | C1-C2-N4-C5 -171°; C2-N4-C5-C6 70°; N4-C5-C6-O7 27°; C5-C6-O8-C9 -30°; C6-O8-C9-O10 -21° | 0.11 |
| 3 | C1-C2-N4-C5 179°; C2-N4-C5-C6 176°; N4-C5-C6-O7 3°; C5-C6-O8-C9 -154°; C6-O8-C9-O10 31° | 0.31 |
| 4 | C1-C2-N4-C5 -174°; C2-N4-C5-C6 54°; N4-C5-C6-O7 -154°; C5-C6-O8-C9 -159°; C6-O8-C9-O10 -152° | 0.65 |
| 5 | C1-C2-N4-C5 172°; C2-N4-C5-C6 -62°; N4-C5-C6-O7 -24°; C5-C6-O8-C9 -175°; C6-O8-C9-O10 -110° | 0.72 |

CC(=O)NCC(=O)OC(=O)CF

| conformer | shape | energy above the lowest (kcal/mol) |
| --- | --- | --- |
| 1 | C1-C2-N4-C5 174°; C2-N4-C5-C6 -49°; N4-C5-C6-O7 148°; C5-C6-O8-C9 160°; C6-O8-C9-O10 158° | 0.00 |
| 2 | C1-C2-N4-C5 174°; C2-N4-C5-C6 -56°; N4-C5-C6-O7 -34°; C5-C6-O8-C9 -164°; C6-O8-C9-O10 -150° | 0.25 |
| 3 | C1-C2-N4-C5 -178°; C2-N4-C5-C6 -66°; N4-C5-C6-O7 156°; C5-C6-O8-C9 -47°; C6-O8-C9-O10 -12° | 0.27 |
| 4 | C1-C2-N4-C5 179°; C2-N4-C5-C6 -175°; N4-C5-C6-O7 0°; C5-C6-O8-C9 -177°; C6-O8-C9-O10 -169° | 1.25 |

CC(=O)NCC(=O)OC(=O)C[N+](=O)[O-]

| conformer | shape | energy above the lowest (kcal/mol) |
| --- | --- | --- |
| 1 | C1-C2-N4-C5 -177°; C2-N4-C5-C6 -66°; N4-C5-C6-O7 156°; C5-C6-O8-C9 -47°; C6-O8-C9-O10 -20° | 0.00 |
| 2 | C1-C2-N4-C5 177°; C2-N4-C5-C6 -48°; N4-C5-C6-O7 145°; C5-C6-O8-C9 160°; C6-O8-C9-O10 152° | 0.04 |
| 3 | C1-C2-N4-C5 -178°; C2-N4-C5-C6 -61°; N4-C5-C6-O7 152°; C5-C6-O8-C9 -55°; C6-O8-C9-O10 -3° | 0.50 |
| 4 | C1-C2-N4-C5 177°; C2-N4-C5-C6 -53°; N4-C5-C6-O7 -39°; C5-C6-O8-C9 -159°; C6-O8-C9-O10 -150° | 0.59 |
| 5 | C1-C2-N4-C5 169°; C2-N4-C5-C6 -71°; N4-C5-C6-O7 -10°; C5-C6-O8-C9 161°; C6-O8-C9-O10 164° | 0.94 |

CC(=O)OC(=O)CC(C)(C)C

| conformer | shape | energy above the lowest (kcal/mol) |
| --- | --- | --- |
| 1 | C1-C2-O4-C5 153°; C2-O4-C5-O6 -35°; O4-C5-C7-C8 -95°; C5-C7-C8-C9 58° | 0.00 |
| 2 | C1-C2-O4-C5 48°; C2-O4-C5-O6 6°; O4-C5-C7-C8 -93°; C5-C7-C8-C9 179° | 0.47 |
| 3 | C1-C2-O4-C5 -38°; C2-O4-C5-O6 -13°; O4-C5-C7-C8 -95°; C5-C7-C8-C9 179° | 0.48 |
| 4 | C1-C2-O4-C5 175°; C2-O4-C5-O6 121°; O4-C5-C7-C8 -95°; C5-C7-C8-C9 57° | 0.62 |
| 5 | C1-C2-O4-C5 -172°; C2-O4-C5-O6 -136°; O4-C5-C7-C8 154°; C5-C7-C8-C9 67° | 0.91 |

CC(=O)OC(=O)CC(F)(F)F

| conformer | shape | energy above the lowest (kcal/mol) |
| --- | --- | --- |
| 1 | C1-C2-O4-C5 -170°; C2-O4-C5-O6 -131°; O4-C5-C7-C8 50°; C5-C7-C8-F9 171° | 0.00 |
| 2 | C1-C2-O4-C5 -46°; C2-O4-C5-O6 -13°; O4-C5-C7-C8 -85°; C5-C7-C8-F9 62° | 0.81 |
| 3 | C1-C2-O4-C5 40°; C2-O4-C5-O6 8°; O4-C5-C7-C8 178°; C5-C7-C8-F9 -179° | 0.83 |
| 4 | C1-C2-O4-C5 -173°; C2-O4-C5-O6 -147°; O4-C5-C7-C8 155°; C5-C7-C8-F9 66° | 1.01 |
| 5 | C1-C2-O4-C5 40°; C2-O4-C5-O6 5°; O4-C5-C7-C8 -94°; C5-C7-C8-F9 61° | 1.79 |